(AlH3)2 clusters (machine-learned potential, ±0.5 kcal/mol), calculated:

isomer,shape,neighbours per atom,relative energy (kcal/mol)
A,compact,2.0,0
B,long,2.0,87

Isomer A (Å):
H 0.560 1.304 0.397
H 2.917 0.143 0.931
H 0.735 1.022 -2.266
Al 1.372 -0.063 1.066
H 0.770 -0.848 -0.346
H -1.593 0.315 -0.855
H 0.574 -0.574 2.311
Al -0.049 0.517 -1.010

Neighbours:
Al: 2 with 4 H
H: 4 with 1 Al, 2 with 2 Al

Isomer B (Å):
atom,x,y,z
Al,0.995,0.371,-0.698
H,2.048,1.566,-0.202
H,0.981,-0.191,-2.157
H,0.224,-0.596,0.514
H,2.513,0.158,0.094
H,-0.428,1.373,-0.428
Al,-1.210,0.345,0.690
H,-2.346,-0.427,-0.082

Neighbours:
Al: 1 with 5 H, 1 with 3 H
H: 4 with 1 Al, 2 with 2 Al

---

(LiOH)3 clusters (±0.5 kcal/mol):

{"isomer": "A", "shape": "flat", "neighbours per atom": "2.0", "relative energy (kcal/mol)": "0"}
{"isomer": "B", "shape": "flattened", "neighbours per atom": "2.4", "relative energy (kcal/mol)": "10"}
{"isomer": "C", "shape": "long", "neighbours per atom": "2.0", "relative energy (kcal/mol)": "30"}
{"isomer": "D", "shape": "flattened", "neighbours per atom": "2.0", "relative energy (kcal/mol)": "49"}
{"isomer": "E", "shape": "flattened", "neighbours per atom": "2.0", "relative energy (kcal/mol)": "50"}

Isomer A (Å):
H (-1.62, -1.85, 0.02); O (-1.02, -1.11, 0.02); O (2.01, 0.06, 0.25); Li (-1.43, 0.60, -0.12); H (2.95, -0.09, 0.36); O (-0.49, 2.10, -0.14); H (-0.82, 2.99, -0.24); Li (0.74, -1.16, 0.19); Li (1.20, 1.61, 0.06)

Neighbours:
H: 3 with 1 O
Li: 3 with 2 O
O: 3 with 1 H and 2 Li

Isomer B (Å):
atom,x,y,z
H,-2.314,0.524,1.146
O,-1.458,0.289,0.807
O,0.980,-1.136,0.220
Li,-0.583,-0.260,-0.638
H,0.913,-1.973,0.669
O,0.817,1.148,-0.818
H,0.644,2.021,-1.156
Li,1.984,-0.146,-0.799
Li,0.289,0.549,1.007

Neighbours:
H: 3 with 1 O
Li: 2 with 3 O, 1 with 2 O
O: 2 with 1 H and 3 Li, 1 with 1 H and 2 Li

Isomer C (Å):
H -3.365 -0.374 1.960
H -0.179 -0.760 1.059
Li 2.011 0.427 1.076
H 3.632 0.510 -0.888
O 0.313 -0.053 0.630
Li -1.339 0.799 0.911
Li 1.211 -0.279 -0.939
O -2.561 -0.037 1.583
O 2.789 0.330 -0.488

Neighbours:
H: 3 with 1 O
Li: 3 with 2 O
O: 1 with 1 H and 3 Li, 1 with 1 H and 1 Li, 1 with 1 H and 2 Li

---

(PbO)7 clusters (±0.5 kcal/mol):

isomer,shape,neighbours per atom,relative energy (kcal/mol)
A,compact,3.0,0
B,compact,3.1,10
C,compact,2.9,16
D,compact,3.0,19
E,long,3.1,21
F,compact,3.3,22

Isomer A (Å):
atom,x,y,z
Pb,-0.531,-2.198,-1.968
Pb,2.525,-1.010,0.106
Pb,-0.284,0.444,2.707
O,-1.350,-1.195,1.767
Pb,1.968,2.055,1.012
Pb,-0.492,-3.156,1.274
Pb,-2.854,-1.002,0.178
O,-0.241,1.863,0.990
O,-1.393,-0.291,-1.300
Pb,-0.341,1.604,-1.220
O,-1.907,-2.908,-0.398
O,0.847,-2.335,-0.262
O,1.716,0.843,-0.829
O,1.758,0.039,1.915

Neighbours:
O: 7 with 3 Pb
Pb: 7 with 3 O

Isomer B (Å):
O (2.64, -1.85, 0.22); O (1.43, -0.14, -2.31); Pb (0.60, -2.10, 0.96); O (-0.30, 0.20, 0.28); O (-1.39, 0.02, -2.42); Pb (3.51, -0.68, 1.94); O (-0.63, -2.32, -1.04); Pb (3.30, -0.33, -1.26); Pb (0.09, 1.41, -1.62); Pb (-2.15, -0.85, -0.56); O (1.47, -0.51, 2.56); Pb (0.98, 1.39, 1.70); O (2.82, 0.93, 0.52); Pb (-0.04, -1.67, -3.02)

Neighbours:
O: 6 with 3 Pb, 1 with 4 Pb
Pb: 6 with 3 O, 1 with 4 O

Isomer C (Å):
O (2.48, -2.49, -0.55); O (1.68, -0.40, -2.23); Pb (2.56, -2.06, 1.61); O (3.27, -0.12, 0.76); O (-1.44, 0.48, -2.62); Pb (-1.04, -0.41, 0.96); O (-0.85, -1.81, -0.76); Pb (3.64, -0.74, -1.31); Pb (0.43, 1.42, -2.10); Pb (-2.41, -1.23, -2.17); O (0.83, -0.77, 2.01); Pb (1.77, 1.22, 1.62); O (0.21, 1.17, 0.08); Pb (0.88, -2.43, -2.01)

Neighbours:
O: 6 with 3 Pb, 1 with 2 Pb
Pb: 6 with 3 O, 1 with 2 O

---

AlH3 clusters (±0.05 eV):

{"isomer": "A", "shape": "flat", "neighbours per atom": "1.5", "relative energy (eV)": "0.0"}
{"isomer": "B", "shape": "flat", "neighbours per atom": "1.5", "relative energy (eV)": "1.8"}

Isomer A (Å):
4
AlH3
H      -1.461     -0.311      4.181
H      -0.748     -1.343      1.764
Al     -0.503     -0.322      2.935
H       0.701      0.687      2.859

Neighbours:
Al: 1 with 3 H
H: 3 with 1 Al

Isomer B (Å):
H (-0.53, -0.90, 0.03); H (0.45, -0.50, 0.17); H (1.05, 0.38, 0.13); Al (-0.61, 0.84, -0.32)

Neighbours:
Al: 1 with 3 H
H: 3 with 1 Al